## Tautomers, computed (isolated molecules, 298.15 K, ±0.4 to 0.8 kcal/mol)

tautomer A: tautomer B, ΔH (A to B) (kcal/mol), ΔG (A to B) (kcal/mol), B at equilibrium (%)
- CC#CC1COC(O)=C1Br: CC#CC1COC(=O)C1Br, -23.5, -23.1, >99
- C=c1ccc(=CNc2cnnc(NC)c2)c(C)c1: CNc1cc(N=Cc2ccc(C)cc2C)cnn1, -18.7, -19.6, >99
- C=c1ccc(=CNc2cn[nH]c(=NC)c2)c(C)c1: CNc1cc(N=Cc2ccc(C)cc2C)cnn1, -25.8, -26.7, >99
- C=c1ccc(=CN=c2cn[nH]c(NC)c2)c(C)c1: CNc1cc(N=Cc2ccc(C)cc2C)cnn1, -27.5, -28.7, >99
- CN=c1cc(N=Cc2ccc(C)cc2C)cn[nH]1: CNc1cc(N=Cc2ccc(C)cc2C)cnn1, -7.1, -7.1, >99
- C=CC(O)=CC1CC1: C=CC(=O)CC1CC1, -6.1, -6.7, >99
- CC(=O)OC=CC1CC1C(=N)O: CC(=O)OC=CC1CC1C(N)=O, -15.6, -16.7, >99
- CC(=O)OC=CC1CC1=C(N)O: CC(=O)OC=CC1CC1C(N)=O, -35.7, -35.3, >99
- C=C(O)OC=CC1CC1C(N)=O: CC(=O)OC=CC1CC1C(N)=O, -27.3, -28.5, >99
- C=C(O)OC=CC1CC1C(=N)O: CC(=O)OC=CC1CC1C(N)=O, -38.2, -40.9, >99
- CN=c1nc[nH]cn1: CNc1ncncn1, -23.9, -23.5, >99
- CN=c1ncnc[nH]1: CNc1ncncn1, -17.0, -17.0, >99
- CP(C)C1CN=C1O: CP(C)C1CNC1=O, -16.3, -16.6, >99
- CP(C)C1=C(O)NC1: CP(C)C1CNC1=O, -30.9, -30.7, >99